A relaxed molecule, computed positions (Å). Atoms in the order of the SMILES, hydrogens last

28
C11H12O4S
C -1.974 -4.486 0.808
S -2.216 -3.790 -0.795
O -1.144 -4.228 -1.638
O -3.580 -4.008 -1.174
C -2.028 -2.065 -0.507
C -1.039 -1.393 -1.089
C -0.939 0.079 -0.900
O -1.678 0.733 -0.210
O 0.083 0.568 -1.610
C 0.299 1.997 -1.492
C 1.153 2.320 -0.304
C 2.541 2.218 -0.397
C 3.344 2.505 0.699
C 2.763 2.900 1.900
C 1.380 3.004 2.000
C 0.576 2.712 0.903
H -2.132 -5.556 0.689
H -2.710 -4.072 1.492
H -0.960 -4.281 1.138
H -2.781 -1.584 0.104
H -0.310 -1.892 -1.711
H -0.667 2.490 -1.432
H 0.799 2.263 -2.419
H 2.992 1.916 -1.334
H 4.419 2.429 0.616
H 3.386 3.129 2.753
H 0.926 3.311 2.931
H -0.500 2.779 0.979

Bonds of each atom but hydrogen, with their lengths:
C1: S2 1.764, H17 1.088, H18 1.087, H19 1.086
S2: C1 1.764, O3 1.432, O4 1.432, C5 1.759
O3: S2 1.432
O4: S2 1.432
C5: S2 1.759, C6 1.330, H20 1.082
C6: C5 1.330, C7 1.487, H21 1.080
C7: C6 1.487, O8 1.204, O9 1.337
O8: C7 1.204
O9: C7 1.337, C10 1.450
C10: O9 1.450, C11 1.498, H22 1.086, H23 1.086
C11: C10 1.498, C12 1.395, C16 1.394
C12: C11 1.395, C13 1.389, H24 1.083
C13: C12 1.389, C14 1.391, H25 1.081
C14: C13 1.391, C15 1.391, H26 1.081
C15: C14 1.391, C16 1.391, H27 1.080
C16: C11 1.394, C15 1.391, H28 1.081

Double bonds: S2=O3, S2=O4, C5=C6, C7=O8
Aromatic bonds: C11:C12, C11:C16, C12:C13, C13:C14, C14:C15, C15:C16

SMILES: CS(=O)(=O)/C=C/C(=O)OCc1ccccc1